Computed effects of one substituent (isolated molecules, 298.15 K, machine-learned potential, ±2 kJ/mol)

**Bond dissociation enthalpy**

substituent	molecule	product	bond dissociation enthalpy (kJ/mol)
vinyl	C=CCCC(C=C)C=C	[CH2]CC=C + C=C[CH]C=C	271
4-aminophenyl	C=CCCC(C=C)c1ccc(N)cc1	[CH2]CC=C + C=C[CH]c1ccc(N)cc1	281
4-fluorophenyl	C=CCCC(C=C)c1ccc(F)cc1	[CH2]CC=C + C=C[CH]c1ccc(F)cc1	284
ethynyl	C#CC(C=C)CCC=C	C#C[CH]C=C + [CH2]CC=C	285
tert-butyl	C=CCCC(C=C)C(C)(C)C	[CH2]CC=C + C=C[CH]C(C)(C)C	306
isopropyl	C=CCCC(C=C)C(C)C	[CH2]CC=C + C=C[CH]C(C)C	310
2-hydroxyethyl	C=CCCC(C=C)CCO	[CH2]CC=C + C=C[CH]CCO	313
methoxymethyl	C=CCCC(C=C)COC	[CH2]CC=C + C=C[CH]COC	314

**Proton affinity**

substituent	molecule	product	proton affinity (kJ/mol)
mercapto	SN1CCC(Cl)C1	S[NH+]1CCC(Cl)C1	894
methoxy	CON1CCC(Cl)C1	CO[NH+]1CCC(Cl)C1	914
vinyl	C=CN1CCC(Cl)C1	C=C[NH+]1CCC(Cl)C1	919
amino	NN1CCC(Cl)C1	N[NH+]1CCC(Cl)C1	930
acetamido	CC(=O)NN1CCC(Cl)C1	CC(=O)N[NH+]1CCC(Cl)C1	930
hydroxymethyl	OCN1CCC(Cl)C1	OC[NH+]1CCC(Cl)C1	941
methyl	CN1CCC(Cl)C1	C[NH+]1CCC(Cl)C1	951
isopropyl	CC(C)N1CCC(Cl)C1	CC(C)[NH+]1CCC(Cl)C1	971